Effects of one substituent (calculated, gas phase, 298.15 K, ±0.6 kcal/mol)

Bond dissociation enthalpy:

{"substituent": "ethynyl", "molecule": "C#CCOC(=O)Cc1ccc(N)cc1", "product": "C#C[CH]OC(=O)Cc1ccc(N)cc1 + [H]", "bond_dissociation_enthalpy_kcal_per_mol": 87.4}
{"substituent": "formyl", "molecule": "Nc1ccc(CC(=O)OCC=O)cc1", "product": "Nc1ccc(CC(=O)O[CH]C=O)cc1 + [H]", "bond_dissociation_enthalpy_kcal_per_mol": 88.7}
{"substituent": "dihydroxyboryl", "molecule": "Nc1ccc(CC(=O)OCB(O)O)cc1", "product": "Nc1ccc(CC(=O)O[CH]B(O)O)cc1 + [H]", "bond_dissociation_enthalpy_kcal_per_mol": 92.6}
{"substituent": "methylsulfinyl", "molecule": "CS(=O)COC(=O)Cc1ccc(N)cc1", "product": "CS(=O)[CH]OC(=O)Cc1ccc(N)cc1 + [H]", "bond_dissociation_enthalpy_kcal_per_mol": 99.4}
{"substituent": "H", "molecule": "COC(=O)Cc1ccc(N)cc1", "product": "[CH2]OC(=O)Cc1ccc(N)cc1 + [H]", "bond_dissociation_enthalpy_kcal_per_mol": 99.4}
{"substituent": "trifluoromethyl", "molecule": "Nc1ccc(CC(=O)OCC(F)(F)F)cc1", "product": "Nc1ccc(CC(=O)O[CH]C(F)(F)F)cc1 + [H]", "bond_dissociation_enthalpy_kcal_per_mol": 99.7}

Deprotonation enthalpy:

{"substituent": "carboxy", "molecule": "COCC(=O)NCC(=O)O", "product": "COCC(=O)[N-]CC(=O)O", "deprotonation_enthalpy_kcal_per_mol": 337.9}
{"substituent": "methylsulfonyl", "molecule": "COCC(=O)NCS(C)(=O)=O", "product": "COCC(=O)[N-]CS(C)(=O)=O", "deprotonation_enthalpy_kcal_per_mol": 341.8}
{"substituent": "nitro", "molecule": "COCC(=O)NC[N+](=O)[O-]", "product": "COCC(=O)[N-]C[N+](=O)[O-]", "deprotonation_enthalpy_kcal_per_mol": 343.6}
{"substituent": "cyano", "molecule": "COCC(=O)NCC#N", "product": "COCC(=O)[N-]CC#N", "deprotonation_enthalpy_kcal_per_mol": 343.7}
{"substituent": "carbamoyl", "molecule": "COCC(=O)NCC(N)=O", "product": "COCC(=O)[N-]CC(N)=O", "deprotonation_enthalpy_kcal_per_mol": 346.9}
{"substituent": "trifluoromethyl", "molecule": "COCC(=O)NCC(F)(F)F", "product": "COCC(=O)[N-]CC(F)(F)F", "deprotonation_enthalpy_kcal_per_mol": 347.8}
{"substituent": "chloro", "molecule": "COCC(=O)NCCl", "product": "COCC(=O)[N-]CCl", "deprotonation_enthalpy_kcal_per_mol": 348.6}
{"substituent": "acetamido", "molecule": "COCC(=O)NCNC(C)=O", "product": "COCC(=O)[N-]CNC(C)=O", "deprotonation_enthalpy_kcal_per_mol": 349.9}
{"substituent": "hydroxymethyl", "molecule": "COCC(=O)NCCO", "product": "COCC(=O)[N-]CCO", "deprotonation_enthalpy_kcal_per_mol": 350.6}
{"substituent": "mercapto", "molecule": "COCC(=O)NCS", "product": "COCC(=O)[N-]CS", "deprotonation_enthalpy_kcal_per_mol": 350.7}
{"substituent": "acetyl", "molecule": "COCC(=O)NCC(C)=O", "product": "COCC(=O)[N-]CC(C)=O", "deprotonation_enthalpy_kcal_per_mol": 350.8}
{"substituent": "formyl", "molecule": "COCC(=O)NCC=O", "product": "COCC(=O)[N-]CC=O", "deprotonation_enthalpy_kcal_per_mol": 350.9}
{"substituent": "hydroxy", "molecule": "COCC(=O)NCO", "product": "COCC(=O)[N-]CO", "deprotonation_enthalpy_kcal_per_mol": 352.6}
{"substituent": "methylthio", "molecule": "COCC(=O)NCSC", "product": "COCC(=O)[N-]CSC", "deprotonation_enthalpy_kcal_per_mol": 352.9}
{"substituent": "fluoro", "molecule": "COCC(=O)NCF", "product": "COCC(=O)[N-]CF", "deprotonation_enthalpy_kcal_per_mol": 353.0}
{"substituent": "acetoxy", "molecule": "COCC(=O)NCOC(C)=O", "product": "COCC(=O)[N-]COC(C)=O", "deprotonation_enthalpy_kcal_per_mol": 353.2}
{"substituent": "ethynyl", "molecule": "C#CCNC(=O)COC", "product": "C#CC[N-]C(=O)COC", "deprotonation_enthalpy_kcal_per_mol": 353.4}
{"substituent": "methoxycarbonyl", "molecule": "COCC(=O)NCC(=O)OC", "product": "COCC(=O)[N-]CC(=O)OC", "deprotonation_enthalpy_kcal_per_mol": 354.3}
{"substituent": "phenyl", "molecule": "COCC(=O)NCc1ccccc1", "product": "COCC(=O)[N-]Cc1ccccc1", "deprotonation_enthalpy_kcal_per_mol": 355.1}
{"substituent": "benzyl", "molecule": "COCC(=O)NCCc1ccccc1", "product": "COCC(=O)[N-]CCc1ccccc1", "deprotonation_enthalpy_kcal_per_mol": 356.2}
{"substituent": "amino", "molecule": "COCC(=O)NCN", "product": "COCC(=O)[N-]CN", "deprotonation_enthalpy_kcal_per_mol": 356.5}
{"substituent": "methoxy", "molecule": "COCNC(=O)COC", "product": "COC[N-]C(=O)COC", "deprotonation_enthalpy_kcal_per_mol": 356.6}
{"substituent": "aminomethyl", "molecule": "COCC(=O)NCCN", "product": "COCC(=O)[N-]CCN", "deprotonation_enthalpy_kcal_per_mol": 356.7}
{"substituent": "dimethylamino", "molecule": "COCC(=O)NCN(C)C", "product": "COCC(=O)[N-]CN(C)C", "deprotonation_enthalpy_kcal_per_mol": 357.1}
{"substituent": "vinyl", "molecule": "C=CCNC(=O)COC", "product": "C=CC[N-]C(=O)COC", "deprotonation_enthalpy_kcal_per_mol": 357.1}
{"substituent": "tert-butyl", "molecule": "COCC(=O)NCC(C)(C)C", "product": "COCC(=O)[N-]CC(C)(C)C", "deprotonation_enthalpy_kcal_per_mol": 357.7}
{"substituent": "cyclopropyl", "molecule": "COCC(=O)NCC1CC1", "product": "COCC(=O)[N-]CC1CC1", "deprotonation_enthalpy_kcal_per_mol": 357.8}
{"substituent": "isopropyl", "molecule": "COCC(=O)NCC(C)C", "product": "COCC(=O)[N-]CC(C)C", "deprotonation_enthalpy_kcal_per_mol": 358.7}
{"substituent": "ethyl", "molecule": "CCCNC(=O)COC", "product": "CCC[N-]C(=O)COC", "deprotonation_enthalpy_kcal_per_mol": 359.5}
{"substituent": "methyl", "molecule": "CCNC(=O)COC", "product": "CC[N-]C(=O)COC", "deprotonation_enthalpy_kcal_per_mol": 360.1}
{"substituent": "H", "molecule": "CNC(=O)COC", "product": "C[N-]C(=O)COC", "deprotonation_enthalpy_kcal_per_mol": 360.6}

Proton affinity:

{"substituent": "methylsulfonyl", "molecule": "CS(=O)(=O)CC(N)(O)S(C)(=O)=O", "product": "CS(=O)(=O)CC([NH3+])(O)S(C)(=O)=O", "proton_affinity_kcal_per_mol": 212.3}
{"substituent": "acetoxy", "molecule": "CC(=O)OC(N)(O)CS(C)(=O)=O", "product": "CC(=O)OC([NH3+])(O)CS(C)(=O)=O", "proton_affinity_kcal_per_mol": 216.6}
{"substituent": "H", "molecule": "CS(=O)(=O)CC(N)O", "product": "CS(=O)(=O)CC([NH3+])O", "proton_affinity_kcal_per_mol": 217.3}
{"substituent": "propynyl", "molecule": "CC#CC(N)(O)CS(C)(=O)=O", "product": "CC#CC([NH3+])(O)CS(C)(=O)=O", "proton_affinity_kcal_per_mol": 221.1}
{"substituent": "propargyl", "molecule": "C#CCC(N)(O)CS(C)(=O)=O", "product": "C#CCC([NH3+])(O)CS(C)(=O)=O", "proton_affinity_kcal_per_mol": 222.1}
{"substituent": "isopropyl", "molecule": "CC(C)C(N)(O)CS(C)(=O)=O", "product": "CC(C)C([NH3+])(O)CS(C)(=O)=O", "proton_affinity_kcal_per_mol": 223.5}